Distorted molecules: calculated positions (Å), relaxed positions (Å), forces (kJ/mol/Å, ±0.9) and work on the way back, half of force times distance (kJ/mol); atoms in the order of the SMILES, hydrogens last

Nc1ccc([C@H]2CC[C@H]2c2ccncc2)cc1

33
positions, relaxed positions, forces, work
N -1.864 -0.103 4.164 -1.864 -0.103 4.164 5.5 -0.1 0.4 0.0
C -1.393 0.293 2.909 -1.393 0.293 2.909 -3.6 0.1 -0.2 0.0
C -0.065 0.071 2.544 -0.065 0.071 2.544 1.6 -1.4 2.2 0.0
C 0.415 0.510 1.318 0.415 0.510 1.318 2.0 1.1 -1.4 0.0
C -0.406 1.190 0.417 -0.406 1.190 0.417 -3.0 0.7 0.6 0.0
C 0.055 1.599 -0.944 0.055 1.599 -0.944 1.9 -2.9 -0.7 0.0
C 1.528 1.946 -1.247 1.528 1.946 -1.247 1.4 0.2 -0.9 0.0
C 1.345 1.319 -2.644 1.345 1.319 -2.644 0.3 -1.4 0.8 0.0
C 0.134 0.527 -2.106 0.134 0.527 -2.106 -7.5 0.1 2.5 0.0
C 0.407 -0.856 -1.598 0.407 -0.856 -1.598 5.8 -42.1 16.2 0.0
C -0.659 -1.647 -1.166 -0.659 -1.647 -1.166 -92.7 -216.8 102.6 0.0
C -0.509 -2.977 -0.592 -0.410 -2.903 -0.632 837.7 644.8 -352.9 72.4
N 0.812 -3.428 -0.498 0.812 -3.428 -0.498 -198.8 -53.8 39.2 0.0
C 1.827 -2.672 -0.917 1.827 -2.672 -0.917 -72.7 4.0 4.8 0.0
C 1.681 -1.401 -1.463 1.681 -1.401 -1.463 -3.7 8.4 -3.8 0.0
C -1.729 1.417 0.799 -1.729 1.417 0.799 2.4 -1.7 2.2 0.0
C -2.222 0.979 2.021 -2.222 0.979 2.021 1.3 1.3 -1.5 0.0
H -2.857 -0.256 4.202 -2.857 -0.256 4.202 -2.9 -0.4 -0.5 0.0
H -1.362 -0.879 4.563 -1.362 -0.879 4.563 -0.8 0.8 -0.2 0.0
H 0.595 -0.452 3.224 0.595 -0.452 3.224 -0.3 0.0 -0.3 0.0
H 1.446 0.305 1.063 1.446 0.305 1.063 -1.4 -0.5 0.4 0.0
H -0.577 2.410 -1.307 -0.577 2.410 -1.307 -2.2 1.9 -0.3 0.0
H 2.211 1.356 -0.637 2.211 1.356 -0.637 -0.4 0.7 -0.4 0.0
H 1.814 2.993 -1.186 1.814 2.993 -1.186 0.0 0.0 1.0 0.0
H 1.018 2.062 -3.370 1.018 2.062 -3.370 -0.8 -0.5 0.4 0.0
H 2.172 0.757 -3.071 2.172 0.757 -3.071 0.6 -0.1 -0.4 0.0
H -0.748 0.501 -2.745 -0.748 0.501 -2.745 0.5 0.7 0.3 0.0
H -1.674 -1.282 -1.234 -1.674 -1.282 -1.234 -5.4 25.7 -10.9 0.0
H -1.232 -3.521 -0.291 -1.232 -3.521 -0.291 -459.8 -365.2 199.4 0.0
H 2.816 -3.102 -0.811 2.816 -3.102 -0.811 -3.9 -4.5 2.7 0.0
H 2.561 -0.857 -1.775 2.561 -0.857 -1.775 0.3 0.5 -0.1 0.0
H -2.390 1.947 0.125 -2.390 1.947 0.125 -1.5 0.8 -1.3 0.0
H -3.251 1.176 2.293 -3.251 1.176 2.293 0.0 -0.3 0.1 0.0

Sum of the work: 72.4 kJ/mol. Energy above the relaxed shape: 67.8 kJ/mol

C[C@](N)(O)CC(F)(F)F

17
positions, relaxed positions, forces, work
C 0.636 -1.416 0.026 0.595 -1.464 0.021 -287.7 -229.6 -155.2 11.8
C 0.633 0.054 -0.037 0.688 0.052 -0.004 231.6 -83.3 229.9 10.2
N 1.665 0.373 -0.862 1.720 0.439 -0.928 346.0 562.5 -328.1 38.9
O 1.028 0.529 1.275 1.045 0.544 1.291 109.6 59.3 -146.8 0.2
C -0.578 0.667 -0.517 -0.596 0.739 -0.490 -281.2 459.3 -111.1 17.6
C -1.890 0.385 0.152 -1.873 0.362 0.211 194.9 -297.0 167.2 10.0
F -2.263 -0.907 -0.191 -2.294 -0.866 -0.112 -15.9 128.8 82.8 6.2
F -1.718 0.406 1.578 -1.762 0.388 1.554 -81.7 -8.7 -221.3 4.5
F -2.836 1.179 -0.174 -2.857 1.209 -0.110 -106.6 87.1 -5.0 2.3
H 0.273 -1.929 -0.966 0.289 -1.849 -0.949 81.9 106.6 166.4 6.3
H 1.563 -1.823 0.325 1.575 -1.868 0.272 97.8 -16.8 21.2 0.4
H -0.120 -1.680 0.758 -0.116 -1.802 0.772 -0.8 -48.9 23.2 3.1
H 1.940 1.496 -0.862 1.866 1.439 -0.871 -159.9 -328.3 -0.9 15.3
H 2.595 0.065 -0.634 2.591 0.004 -0.649 -23.0 -104.2 57.4 2.8
H 0.334 0.350 1.846 0.343 0.331 1.910 -187.9 -40.4 186.1 5.5
H -0.518 1.851 -0.392 -0.472 1.815 -0.372 30.9 -222.1 -25.1 4.5
H -0.799 0.536 -1.597 -0.743 0.522 -1.546 51.9 -24.3 59.5 3.1

Sum of the work: 142.7 kJ/mol. Energy above the relaxed shape: 146.9 kJ/mol